# Electron affinities of radicals, calculated (isolated molecules, 298.15 K, ±0.6 kcal/mol)

radical: anion, electron affinity (kcal/mol)
[NH]C1(C=NO)CC(C(=O)c2nccnn2)CN1: [NH-]C1(C=NO)CC(C(=O)c2nccnn2)CN1, 39.1
NC1(C=NO)CC(C(=O)c2nccnn2)C[N]1: NC1(C=NO)CC(C(=O)c2nccnn2)C[N-]1, 40.1
NC1(C=N[O])CC(C(=O)c2nccnn2)CN1: NC1(C=N[O-])CC(C(=O)c2nccnn2)CN1, 44.7
NC1(C=NO)C[C](C(=O)c2nccnn2)CN1: NC1(C=NO)C[C-](C(=O)c2nccnn2)CN1, 52.3